# Electron affinities of radicals (computed, gas phase, 298.15 K, machine-learned potential, ±3 kJ/mol)

radical: anion | electron affinity (kJ/mol)
CS[C](CCc1ccccc1)C(=O)NC[N+](=O)[O-]: CS[C-](CCc1ccccc1)C(=O)NC[N+](=O)[O-] | 228
CSC(CCc1ccccc1)C(=O)[N]C[N+](=O)[O-]: CSC(CCc1ccccc1)C(=O)[N-]C[N+](=O)[O-] | 357